**Conformers of COC(=O)c1cnoc1[P@](CN)C/N=C(\C(N)=O)c1ccccc1, computed (isolated molecules, atoms numbered as in the SMILES, hydrogens last, ±0.4 kJ/mol)**

conformer,shape,relative energy (kJ/mol)
1,C1-O2-C3-O4 -4°; O2-C3-C5-C6 4°; O8-C9-P10-C11 9°; C9-P10-C11-N12 -171°; P10-C11-N12-H31 -54°; hydrogen bond N17-H···O4 1.98 Å,0.0
2,C1-O2-C3-O4 0°; O2-C3-C5-C6 5°; O8-C9-P10-C11 -13°; C9-P10-C11-N12 -55°; P10-C11-N12-H31 -155°,6.8
3,C1-O2-C3-O4 0°; O2-C3-C5-C6 -2°; O8-C9-P10-C11 -9°; C9-P10-C11-N12 -171°; P10-C11-N12-H31 -151°; hydrogen bond N17-H···N12 1.99 Å,8.2
4,C1-O2-C3-O4 1°; O2-C3-C5-C6 -176°; O8-C9-P10-C11 106°; C9-P10-C11-N12 -62°; P10-C11-N12-H31 58°,13.0
5,C1-O2-C3-O4 0°; O2-C3-C5-C6 6°; O8-C9-P10-C11 108°; C9-P10-C11-N12 -49°; P10-C11-N12-H31 167°,22.7